Electron affinities of radicals (calculated, isolated molecules, 298.15 K, machine-learned potential, ±2 kJ/mol):

| radical | anion | electron affinity (kJ/mol) |
| --- | --- | --- |
| N#Cc1ccc([C]2CC(=O)OC2=O)cc1 | N#Cc1ccc([C-]2CC(=O)OC2=O)cc1 | 311.6 |
| N#Cc1ccc(C2[CH]C(=O)OC2=O)cc1 | N#Cc1ccc(C2[CH-]C(=O)OC2=O)cc1 | 300.4 |
| [CH2]S(=O)(=O)CC(CN)C1CCC1 | [CH2-]S(=O)(=O)CC(CN)C1CCC1 | 225.3 |
| CS(=O)(=O)[CH]C(CN)C1CCC1 | CS(=O)(=O)[CH-]C(CN)C1CCC1 | 198.1 |
| CS(=O)(=O)CC(C[NH])C1CCC1 | CS(=O)(=O)CC(C[NH-])C1CCC1 | 149.1 |
| COC1=N[N]C(C(F)(F)F)=C1 | COc1cc(C(F)(F)F)[n-]n1 | 309.8 |
| N#C[CH]NS(=O)(=O)CC1CC1 | N#C[CH-]NS(=O)(=O)CC1CC1 | 205.1 |
| N#CC[N]S(=O)(=O)CC1CC1 | N#CC[N-]S(=O)(=O)CC1CC1 | 346.9 |
| N#CCNS(=O)(=O)[CH]C1CC1 | N#CCNS(=O)(=O)[CH-]C1CC1 | 224.4 |
| C[N]C(=O)C(N)OC | C[N-]C(=O)C(N)OC | 279.8 |
| CNC(=O)[C](N)OC | CNC(=O)[C-](N)OC | 80.1 |
| CNC(=O)C([NH])OC | CNC(=O)C([NH-])OC | 166.4 |
| COC(=O)c1nnsc1[N]O | COC(=O)c1nnsc1[N-]O | 267.7 |
| COC(=O)c1nnsc1N[O] | COC(=O)c1nnsc1N[O-] | 234.6 |